Computed geometry and vibrations (gas phase, Å, at the energy minimum)

CC(=O)N[C@@H](C)[C@@]1([P@](C)CC(C)(C)C)CCOC1, C14H28NO2P:

Vibrational wavenumbers, cm⁻¹: 25, 38, 54, 59, 64, 78, 82, 86, 123, 172, 178, 193, 204, 215, 236, 242, 248, 264, 289, 296, 310, 322, 336, 345, 350, 358, 401, 402, 408, 422, 455, 472, 510, 555, 619, 635, 658, 690, 738, 770, 779, 804, 825, 889, 892, 910, 919, 942, 951, 956, 958, 969, 981, 989, 994, 1013, 1036, 1045, 1052, 1059, 1096, 1100, 1125, 1150, 1156, 1179, 1190, 1214, 1238, 1250, 1273, 1282, 1288, 1303, 1319, 1327, 1330, 1348, 1368, 1390, 1399, 1400, 1401, 1409, 1418, 1425, 1451, 1468, 1472, 1477, 1486, 1490, 1494, 1495, 1497, 1498, 1511, 1512, 1515, 1524, 1527, 1530, 1551, 1734, 2998, 3001, 3004, 3017, 3019, 3024, 3034, 3049, 3054, 3071, 3075, 3091, 3093, 3094, 3095, 3097, 3100, 3103, 3107, 3114, 3119, 3125, 3128, 3134, 3134, 3137, 3154, 3644
Zero-point energy: 11.114 eV
Entropy at 298.15 K (vibrations below 60 cm^-1 counted as 60): 641.0 J/(mol K)
Rotational constants (GHz): 0.470, 0.322, 0.227

46
C14H28NO2P
H -1.9400 2.2224 -3.4856
P 0.7429 0.7815 -0.4920
H 0.9381 3.0796 -1.2010
H 0.5667 3.0447 0.5250
H -0.8468 -3.4435 -2.3222
H -0.5199 -1.1918 1.5319
H -1.4413 -0.0825 0.0838
H 2.0598 1.4991 4.1133
H -1.4046 1.6713 0.2393
C -3.3315 1.1052 -1.4588
O -1.4673 -2.8061 0.1409
H 1.0089 -1.5545 3.4974
H -3.9052 1.1380 -2.3863
C 1.1624 0.1076 1.2086
C -1.1056 0.8361 -0.4036
H -2.0435 -1.2043 -2.0107
C 2.7033 0.0899 1.3316
H -0.3074 2.0053 -2.8606
C -0.0352 -3.5765 -1.6123
C -1.8417 0.9359 -1.7530
C 1.1460 2.5650 -0.2647
H -3.5183 2.0311 -0.9121
H 2.2072 2.6889 -0.0528
C 0.7467 0.9858 2.4157
C -1.6385 -0.3490 -2.5535
H 3.1472 -0.8783 1.1029
H 0.9043 -3.2767 -2.0725
H -0.5789 -0.5286 -2.7426
H -1.4499 3.0596 -2.0102
H 0.5713 -3.0343 2.6352
H 2.4029 2.3805 2.6096
H -2.1487 -0.2792 -3.5156
H 0.0172 -4.6328 -1.3535
C 1.1143 -2.0938 2.5586
C -0.3553 -2.7927 -0.3642
H 0.1743 0.3934 3.1282
C 0.5529 -1.3030 1.3788
H 0.1283 1.8351 2.1333
H -3.7024 0.2732 -0.8589
H 1.5542 -2.0877 -0.3312
H 3.1596 0.8331 0.6673
O 3.0009 0.4022 2.6791
C 2.0763 1.4224 3.0293
C -1.3526 2.1282 -2.5711
H 2.1713 -2.3166 2.4209
N 0.6776 -2.0831 0.1585

CC(C)(OCS(N)(=O)=O)[C@@]12SCCC[C@@H]1C[C@@H](F)S[C@@H]2N, C12H23FN2O3S3:

Vibrational wavenumbers, cm⁻¹: 29, 38, 51, 63, 78, 103, 117, 143, 155, 173, 199, 206, 230, 244, 254, 268, 283, 290, 296, 315, 319, 322, 333, 349, 360, 382, 391, 409, 436, 449, 454, 470, 484, 496, 508, 539, 550, 563, 592, 613, 692, 711, 724, 747, 775, 793, 802, 859, 874, 884, 892, 925, 935, 945, 963, 978, 982, 990, 1015, 1023, 1042, 1077, 1083, 1096, 1126, 1132, 1135, 1148, 1170, 1188, 1197, 1209, 1232, 1234, 1243, 1257, 1269, 1274, 1283, 1302, 1320, 1326, 1341, 1343, 1375, 1378, 1394, 1403, 1409, 1418, 1421, 1428, 1472, 1478, 1485, 1492, 1494, 1503, 1512, 1521, 1522, 1589, 1661, 3031, 3034, 3038, 3045, 3052, 3065, 3066, 3074, 3082, 3090, 3093, 3095, 3116, 3118, 3122, 3128, 3137, 3162, 3166, 3492, 3538, 3580, 3659
Zero-point energy: 9.920 eV
Entropy at 298.15 K (vibrations below 60 cm^-1 counted as 60): 638.1 J/(mol K)
Rotational constants (GHz): 0.342, 0.196, 0.170

44
C12H23FN2O3S3
H 2.5021 2.4074 2.5631
O -1.2299 -0.0800 -1.0831
H -2.8940 1.1466 -1.4299
H -1.2436 2.4443 -2.1711
H 0.7974 2.6624 2.2453
H -3.4205 -2.7789 -1.2181
H 3.1814 1.0865 -1.7504
H 2.5312 -0.6938 1.8047
H -2.7629 -0.3138 -2.4296
N -3.1768 -2.3232 -0.3513
C -0.2873 1.9633 -1.9597
O -3.2851 -0.3022 1.0280
H -2.2301 -2.4944 -0.0446
C 0.5719 -0.6433 0.8774
C 0.4958 -2.0642 0.3092
S 2.8807 -1.4961 -0.8853
S -3.6196 -0.7565 -0.2816
H 0.0071 -2.7103 1.0433
H 1.2493 -1.4777 2.7250
H -2.0974 2.2192 0.0640
H -0.5169 2.8119 0.5276
C 0.9051 0.4309 -0.2174
C 1.4858 -0.6098 2.1042
C -1.1015 1.9080 0.3724
H 2.3805 -3.0264 0.8381
C 1.2703 0.6494 2.9252
O -4.9433 -0.6748 -0.8050
C -0.4331 1.0850 -0.7239
S 2.0371 1.7270 0.4131
C 1.8346 -2.6762 -0.0361
H 0.2251 0.6828 3.2392
C 1.6047 1.9394 2.1601
H 0.0200 1.3883 -2.8270
N 2.3692 0.7254 -2.2371
H 0.9157 -0.7207 -2.0320
H -0.1035 -2.0748 -0.5992
H 2.7004 0.2664 -3.0756
F 1.5989 -3.8047 -0.8201
C 1.6608 -0.2271 -1.4106
H 0.4533 2.7398 -1.7865
H 1.8701 0.6065 3.8343
H -1.2080 1.3722 1.3107
H -0.4344 -0.4236 1.2342
C -2.5608 0.1099 -1.4444